Computed vibrations (gas phase, harmonic):

CO[C@@]1(C(N)=O)CS[C@@H]2C[C@@H]2C1, C8H13NO2S

Harmonic vibrations (cm^-1): 55, 63, 121, 132, 179, 210, 253, 259, 290, 297, 330, 363, 378, 399, 486, 509, 543, 606, 622, 689, 738, 758, 781, 826, 838, 856, 902, 933, 992, 1035, 1052, 1069, 1087, 1090, 1123, 1130, 1150, 1183, 1188, 1216, 1232, 1253, 1280, 1318, 1320, 1353, 1378, 1420, 1447, 1470, 1483, 1489, 1507, 1519, 1608, 1768, 3019, 3066, 3071, 3089, 3116, 3141, 3143, 3143, 3162, 3183, 3237, 3603, 3743
Zero-point energy: 5.659 eV
Entropy at 298.15 K (vibrations below 60 cm^-1 counted as 60): 451.6 J/(mol K)
Rotational constants (GHz): 1.329, 0.633, 0.596

C=C(C)C(CBr)(OC)OC, C7H13BrO2

Harmonic vibrations (cm^-1): 56, 76, 103, 116, 132, 174, 179, 192, 239, 258, 292, 353, 366, 389, 460, 490, 557, 634, 695, 732, 752, 857, 946, 946, 990, 1013, 1042, 1073, 1104, 1121, 1167, 1186, 1188, 1221, 1225, 1249, 1272, 1352, 1413, 1445, 1468, 1473, 1482, 1492, 1497, 1507, 1510, 1520, 1528, 1707, 3028, 3032, 3034, 3097, 3100, 3104, 3127, 3131, 3146, 3150, 3156, 3193, 3261
Zero-point energy: 5.257 eV
Entropy at 298.15 K (vibrations below 60 cm^-1 counted as 60): 461.4 J/(mol K)
Rotational constants (GHz): 1.340, 0.687, 0.576

Cc1ccc([C@@H](O)/C=C\C(=O)[C@@H]2CO2)cc1, C13H14O3

Harmonic vibrations (cm^-1): 16, 24, 26, 53, 76, 96, 138, 160, 182, 224, 248, 297, 337, 360, 388, 409, 413, 469, 496, 522, 570, 597, 649, 660, 717, 727, 777, 806, 819, 840, 859, 876, 899, 911, 964, 980, 991, 1007, 1014, 1034, 1041, 1065, 1098, 1104, 1133, 1162, 1171, 1199, 1221, 1228, 1245, 1246, 1252, 1264, 1322, 1334, 1346, 1398, 1417, 1426, 1439, 1452, 1497, 1502, 1525, 1558, 1625, 1654, 1668, 1724, 3003, 3038, 3104, 3115, 3126, 3156, 3161, 3172, 3175, 3178, 3198, 3217, 3220, 3742
Zero-point energy: 6.606 eV
Entropy at 298.15 K (vibrations below 60 cm^-1 counted as 60): 524.9 J/(mol K)
Rotational constants (GHz): 1.562, 0.206, 0.190

CS[C@@H](CCC(C)C)CC(N)=O, C9H19NOS

Harmonic vibrations (cm^-1): 23, 48, 59, 67, 108, 117, 142, 177, 188, 204, 226, 244, 257, 322, 329, 371, 379, 428, 465, 499, 538, 564, 618, 702, 734, 747, 785, 816, 864, 918, 931, 951, 968, 977, 979, 995, 1021, 1032, 1095, 1126, 1146, 1157, 1207, 1217, 1234, 1243, 1311, 1319, 1337, 1350, 1360, 1372, 1383, 1407, 1409, 1414, 1427, 1474, 1485, 1490, 1493, 1493, 1506, 1508, 1515, 1519, 1632, 1758, 3010, 3026, 3028, 3030, 3033, 3041, 3045, 3064, 3075, 3093, 3102, 3104, 3107, 3111, 3122, 3132, 3147, 3535, 3688
Zero-point energy: 7.481 eV
Entropy at 298.15 K (vibrations below 60 cm^-1 counted as 60): 518.3 J/(mol K)
Rotational constants (GHz): 1.010, 0.497, 0.383

CS(=O)(=O)C1CCN(C=O)CC1, C7H13NO3S

Harmonic vibrations (cm^-1): 30, 47, 118, 146, 191, 207, 228, 258, 293, 318, 339, 355, 409, 431, 470, 482, 519, 560, 662, 714, 820, 834, 844, 903, 958, 971, 973, 995, 1020, 1027, 1041, 1121, 1135, 1163, 1192, 1205, 1238, 1286, 1300, 1317, 1318, 1353, 1369, 1377, 1381, 1387, 1408, 1428, 1463, 1464, 1479, 1488, 1496, 1498, 1506, 1750, 2981, 3020, 3021, 3027, 3044, 3050, 3065, 3104, 3116, 3118, 3140, 3167, 3181
Zero-point energy: 5.661 eV
Entropy at 298.15 K (vibrations below 60 cm^-1 counted as 60): 450.2 J/(mol K)
Rotational constants (GHz): 1.930, 0.440, 0.415